Isomers (computed, gas phase, 298.15 K):

**C15H14N2O3 (±0.04 eV)**

isomer	ΔH relative to the lowest isomer listed (eV)
COC(=O)c1cccc(NC(=O)Nc2ccccc2)c1	0.000
COC(=O)c1ccc(/N=C/c2ccccc2)nc1OC	1.297
COC(=O)c1ccc2nccc(O)c2c1C(C)(C)C#N	1.301
O=C(O[C@H]1OCCc2cnc3ccccc3c21)[C@H]1CN1	1.693
O/N=C\c1nc(CCCc2cc3ccccc3o2)co1	2.988
CCOc1cnnc(C(=O)c2c(O)ccc3c2CC3)c1	3.161
C#Cc1cc2nocc2nc1O[C@](C#C)(OC)C(C)C	6.710

**C18H24BNO2Si (±0.014 eV)**

isomer	ΔH relative to the lowest isomer listed (eV)
CN(c1ccc(/C=C/[Si](C)(C)C)cc1)c1cccc(B(O)O)c1	0.000
CN(c1ccc(/C=C\[Si](C)(C)C)cc1)c1cccc(B(O)O)c1	0.133

**C17H26ClNO2Si (±0.014 eV)**

isomer	ΔH relative to the lowest isomer listed (eV)
CNC[Si](C)(C)c1cc2c(cc1C)[C@H](Cl)[C@@H](C(=O)OC)CC2	0.000
CNC[Si](C)(C)c1cc2c(cc1C)[C@H](Cl)[C@H](C(=O)OC)CC2	0.017